Computed geometry (gas phase, Å, at the energy minimum)

35
C13H20N2
H 3.248 -0.977 0.122
H -0.415 3.408 1.957
C -2.072 -0.028 1.154
H 0.223 -0.057 2.514
H 2.336 1.896 -2.084
H 1.035 -1.270 1.534
H 0.926 2.729 2.560
H -0.118 -2.316 -0.368
H -5.389 -1.367 -0.530
C -2.207 -2.054 -0.727
H 0.765 0.148 -1.256
H 4.394 -0.208 -1.962
C 2.689 1.161 -1.364
C 2.604 -0.900 -0.757
H 3.357 1.650 -0.653
C -1.001 -1.744 -0.110
C -0.905 -0.727 0.838
C 0.446 2.048 0.694
H -4.173 0.230 0.806
C -3.283 -0.329 0.545
N -4.573 -1.612 -1.066
H 1.057 2.761 0.128
C 1.200 0.727 0.769
H -2.252 -2.849 -1.461
H -4.646 -2.555 -1.413
H 2.886 -0.413 -2.870
H 2.111 0.897 1.360
H -2.023 0.763 1.892
C 3.310 -0.146 -1.903
C -3.366 -1.347 -0.406
C 1.640 0.301 -0.618
N 0.086 2.533 2.028
H 2.181 -1.879 -0.973
C 0.406 -0.378 1.489
H -0.478 1.900 0.131

Structure: NC[C@@H](Cc1ccc(N)cc1)C1CCC1

32
C13H16N2S
C -1.693 0.694 -0.470
H -1.287 -1.114 -3.846
C 1.020 -2.052 2.331
H 2.528 3.117 0.406
C 0.657 -1.192 1.113
H 2.232 0.642 -0.458
N -2.219 1.364 -4.069
C 1.967 2.356 0.926
C -1.234 -0.622 -0.478
H 1.221 -1.563 0.251
H -1.741 1.020 -4.885
H -0.741 -2.277 -1.751
H -1.418 -0.928 1.631
H 0.706 -3.079 2.136
C 1.815 1.018 0.464
C -1.091 -1.252 -1.713
C -2.000 1.358 -1.650
H -2.170 2.368 -4.021
H 1.276 3.479 2.688
H -1.808 1.212 0.474
C 1.323 2.572 2.108
C -0.843 -1.325 0.791
H -2.362 2.378 -1.618
C -1.394 -0.598 -2.900
C -1.851 0.720 -2.882
H -1.081 -2.388 0.713
C 1.061 0.239 1.297
N 2.424 -2.068 2.709
H 2.737 -1.126 2.911
H 2.990 -2.398 1.937
S 0.534 1.154 2.663
H 0.441 -1.709 3.192

Structure: NC[C@@H](Cc1ccc(N)cc1)c1cccs1

34
C14H17N3
C -0.272 0.948 -1.376
C 1.512 -0.776 2.529
H -2.332 1.843 0.242
C 0.683 1.579 -0.348
C 2.492 -0.134 0.024
H 1.126 -1.019 3.511
N 3.285 -2.407 2.828
C 2.626 -1.458 2.040
N -3.337 -1.342 0.652
C -1.415 -1.231 -0.790
H 2.694 -2.851 3.511
H -0.036 2.547 -2.772
C -2.319 0.769 0.109
H -1.408 2.747 -1.689
H -2.016 2.094 -3.980
H -0.692 -1.767 -1.390
C -2.411 -1.926 -0.112
C -1.352 0.153 -0.686
H -2.467 -3.004 -0.184
H 0.122 2.269 0.287
H 1.423 2.173 -0.889
H 2.888 0.111 -0.955
C 0.900 0.211 1.767
H -2.471 0.936 -2.936
H -4.030 0.455 1.368
C 1.377 0.553 0.503
N -1.664 1.393 -3.341
H 0.301 0.257 -1.999
H 3.984 -1.632 0.386
C -3.275 -0.010 0.747
C 3.112 -1.122 0.775
C -0.859 2.013 -2.295
H 0.032 0.721 2.165
H 3.799 -3.092 2.299

Structure: NC[C@@H](Cc1ccc(N)cc1)c1ccncc1

26
C10H13F2N
H -1.549 1.429 1.284
C 0.196 -1.614 2.888
C 1.221 0.366 -2.551
H -2.516 0.372 3.294
H 0.261 1.691 -0.250
H 1.654 -1.403 1.331
C -1.020 -0.329 -1.606
C -1.059 0.574 1.733
H -1.400 -1.583 4.327
F -1.608 0.868 -1.913
H 1.609 2.123 -3.509
C 0.457 -0.157 -1.335
H 0.693 -2.463 3.337
C -1.605 -0.023 2.866
C 0.686 0.703 -0.086
H 1.763 0.842 0.026
F -1.215 -1.139 -2.683
C 0.115 0.085 1.162
H 2.284 0.231 -2.346
C 0.736 -1.016 1.756
H 0.820 -1.169 -1.133
H 0.976 -0.262 -3.413
H 0.049 1.956 -3.085
H -1.567 -0.753 -0.765
N 0.997 1.793 -2.776
C -0.979 -1.120 3.446

Structure: NC[C@@H](Cc1ccccc1)C(F)F

28
C11H15NO
C 0.803 -0.905 -0.304
H -0.404 -1.584 1.333
H 4.204 -0.422 -2.119
C -2.370 0.176 1.626
H 1.887 -0.425 1.483
C -0.571 1.995 -1.159
C -1.504 1.077 -0.516
H -2.893 1.136 1.668
C 0.907 -1.082 -1.683
H 2.185 -1.053 -3.406
C 3.258 -0.555 -1.615
C -0.519 -1.032 0.401
H -1.218 -1.594 -0.225
C 3.168 -0.382 -0.237
C -1.141 0.329 0.735
O -1.669 2.492 -0.383
H 0.027 -1.357 -2.250
N -1.986 -0.338 2.941
H -0.403 0.935 1.271
H 4.047 -0.115 0.333
H -2.807 -0.599 3.470
H 0.406 2.136 -0.715
H -1.524 0.390 3.471
C 1.951 -0.556 0.410
C 2.124 -0.909 -2.336
H -0.644 2.181 -2.223
H -2.263 0.609 -1.139
H -3.050 -0.547 1.168

Structure: NC[C@@H](Cc1ccccc1)[C@@H]1CO1

29
C11H15F2N
C 0.838 -1.192 -0.654
C 1.941 -3.523 0.446
F 0.082 3.684 0.905
H -2.330 0.227 -0.146
C 0.786 -3.592 -0.324
H 2.367 -4.422 0.870
H 0.076 2.654 -1.501
H 0.310 -4.545 -0.503
H 2.483 -0.182 0.288
C 2.548 -2.290 0.665
H -1.620 2.187 -1.457
H 1.023 0.611 -1.773
C -0.730 2.331 -0.839
C 0.249 0.071 -1.224
C -1.499 0.339 0.556
H 3.451 -2.229 1.257
C 0.242 -2.432 -0.868
C 2.000 -1.137 0.118
N -1.969 1.143 1.686
H -1.188 -0.668 0.850
C -0.340 1.015 -0.165
C -0.995 3.490 0.086
H -2.748 0.685 2.138
H 0.445 1.226 0.569
H -0.531 -0.184 -1.948
H -1.236 1.212 2.382
F -1.124 4.627 -0.658
H -0.658 -2.492 -1.468
H -1.872 3.385 0.713

Structure: NC[C@@H](Cc1ccccc1)CC(F)F